**Interaction energies (computed, gas phase, molecules kept rigid in the shapes that they have in contact, zero with the same shapes far apart, from a machine-learned potential, ±0.004 eV)**

**CN(C=O)CN and CO (methanol), O···H**

| distance (Å) | interaction energy (eV) |
| --- | --- |
| 1.46 | -0.125 |
| 1.66 | -0.315 |
| 1.86 | -0.356 |
| 2.06 | -0.334 |
| 2.26 | -0.292 |
| 2.56 | -0.225 |
| 2.86 | -0.170 |
| 3.36 | -0.106 |
| 3.86 | -0.069 |
| 4.86 | -0.033 |
| 5.86 | -0.018 |
| 7.86 | -0.007 |

**O=CCC(=O)[SiH3] and CS (methanethiol), Si···S**

| distance (Å) | interaction energy (eV) |
| --- | --- |
| 3.39 | -0.131 |
| 3.59 | -0.212 |
| 3.79 | -0.230 |
| 3.99 | -0.219 |
| 4.19 | -0.196 |
| 4.49 | -0.157 |
| 4.79 | -0.122 |
| 5.29 | -0.079 |
| 5.79 | -0.051 |
| 6.79 | -0.023 |
| 7.79 | -0.012 |
| 9.79 | -0.004 |

**CSSCBr and O (water), Br···O**

| distance (Å) | interaction energy (eV) |
| --- | --- |
| 3.15 | -0.192 |
| 3.35 | -0.253 |
| 3.55 | -0.268 |
| 3.75 | -0.259 |
| 3.95 | -0.237 |
| 4.25 | -0.197 |
| 4.55 | -0.157 |
| 5.05 | -0.105 |
| 5.55 | -0.069 |
| 6.55 | -0.026 |
| 7.55 | -0.008 |
| 9.55 | -0.001 |

**CC=O (acetaldehyde) and C#N (hydrogen cyanide), O···H**

| distance (Å) | interaction energy (eV) |
| --- | --- |
| 1.65 | -0.099 |
| 1.85 | -0.214 |
| 2.05 | -0.240 |
| 2.25 | -0.227 |
| 2.45 | -0.200 |
| 2.75 | -0.158 |
| 3.05 | -0.122 |
| 3.55 | -0.081 |
| 4.05 | -0.056 |
| 5.05 | -0.030 |
| 6.05 | -0.017 |
| 8.05 | -0.008 |

**CP(C)CCBr and c1cnc[nH]1, Br···N**

| distance (Å) | interaction energy (eV) |
| --- | --- |
| 3.12 | -0.251 |
| 3.32 | -0.330 |
| 3.52 | -0.348 |
| 3.72 | -0.337 |
| 3.92 | -0.312 |
| 4.22 | -0.266 |
| 4.52 | -0.222 |
| 5.02 | -0.159 |
| 5.52 | -0.111 |
| 6.52 | -0.053 |
| 7.52 | -0.027 |
| 9.52 | -0.009 |

**CCCC#CBr and CN (methylamine), Br···N**

| distance (Å) | interaction energy (eV) |
| --- | --- |
| 2.51 | -0.071 |
| 2.71 | -0.177 |
| 2.91 | -0.201 |
| 3.11 | -0.189 |
| 3.31 | -0.163 |
| 3.61 | -0.121 |
| 3.91 | -0.086 |
| 4.41 | -0.049 |
| 4.91 | -0.027 |
| 5.91 | -0.007 |
| 6.91 | -0.001 |
| 8.91 | 0.000 |